Distorted molecules, calculated forces (eV/Å, ±0.009) and positions (Å). Atoms in the order of the SMILES, hydrogens last

CC(=O)N[C@@H](Cc1ccc(F)cc1)C(=O)O:

Energy above the relaxed shape: 0.697 eV

atom,Fx (eV/Å),Fy (eV/Å),Fz (eV/Å),x (Å),y (Å),z (Å)
C1,0.008,0.018,0.013,0.278,-3.606,0.472
C2,-0.003,-0.003,0.057,0.535,-2.542,-0.564
O3,-0.007,-0.005,-0.052,0.295,-2.711,-1.749
N4,0.010,0.019,-0.021,1.048,-1.378,-0.097
C5,-0.007,-0.013,0.020,1.376,-0.295,-0.987
C6,0.040,0.049,-0.021,0.131,0.431,-1.541
C7,-0.228,0.212,0.336,-0.740,1.004,-0.460
C8,0.010,-0.020,-0.027,-1.745,0.230,0.122
C9,0.280,0.258,-0.150,-2.530,0.730,1.155
C10,1.371,2.397,-0.114,-2.294,2.018,1.597
F11,-0.338,-0.216,0.221,-3.049,2.511,2.593
C12,-1.555,-10.679,-3.931,-1.295,2.940,1.088
C13,-0.550,1.936,1.543,-0.540,2.301,0.011
C14,-0.007,0.014,-0.014,2.275,0.653,-0.228
O15,0.004,-0.006,0.021,2.570,0.545,0.933
O16,0.009,-0.009,-0.014,2.713,1.654,-1.008
H17,-0.003,-0.004,-0.001,-0.754,-3.936,0.381
H18,-0.001,-0.010,-0.013,0.462,-3.263,1.488
H19,-0.001,-0.003,0.000,0.920,-4.458,0.258
H20,0.003,-0.001,0.003,1.275,-1.259,0.876
H21,-0.006,0.001,0.000,1.935,-0.684,-1.840
H22,-0.008,0.005,0.013,-0.417,-0.307,-2.124
H23,-0.005,-0.006,0.005,0.471,1.213,-2.218
H24,-0.003,0.001,0.008,-1.924,-0.771,-0.247
H25,-0.008,0.053,0.040,-3.316,0.144,1.607
H26,0.892,6.134,2.240,-1.169,3.824,1.413
H27,0.103,-0.123,-0.169,0.227,2.920,-0.438
H28,-0.001,0.004,0.006,3.279,2.206,-0.453

O=C(O)/C=C\[C@@H](O)Cl:

Energy above the relaxed shape: 1.153 eV

atom,Fx (eV/Å),Fy (eV/Å),Fz (eV/Å),x (Å),y (Å),z (Å)
O1,-2.936,8.860,-16.202,-0.466,1.683,-0.013
C2,2.703,-8.382,14.112,-0.297,1.159,0.902
O3,0.034,0.253,1.521,-0.351,1.783,2.087
C4,0.188,-0.644,0.452,0.040,-0.263,1.075
C5,-0.066,0.091,0.108,0.255,-1.167,0.109
C6,0.131,-0.110,0.105,0.174,-1.046,-1.386
O7,-0.062,0.337,0.094,-0.735,-0.192,-1.920
Cl8,-0.011,0.015,-0.042,1.896,-0.650,-1.903
H9,0.019,-0.087,0.061,-0.554,2.709,1.902
H10,0.020,-0.096,-0.018,0.169,-0.569,2.102
H11,0.006,-0.022,-0.008,0.566,-2.151,0.435
H12,-0.013,0.024,-0.015,0.005,-2.026,-1.821
H13,-0.012,-0.240,-0.166,-0.681,0.657,-1.442